**Geometry (computed, isolated molecules, Å, at the energy minimum)**

30
C9H16ClNO2S
H 0.582 -2.114 -3.071
C -1.661 0.073 -0.407
C 2.153 -0.470 2.244
H 3.400 -1.033 0.690
C -0.945 -1.290 -2.380
Cl 3.239 1.856 0.027
H 0.046 -1.173 -0.057
C -0.613 -0.432 1.827
H -2.454 0.173 -2.403
C 2.126 0.349 -0.062
C 0.711 0.872 0.115
C -1.481 0.039 -1.931
H -0.777 0.529 2.316
H -2.504 1.428 1.072
H -1.651 2.239 -0.242
H -0.824 0.838 -2.270
H 2.068 0.586 2.506
O -1.546 -2.331 -2.328
N 2.485 -0.649 0.850
S 0.649 -1.353 2.738
C -2.298 1.396 0.003
H -1.516 -1.031 1.965
H 0.490 1.469 -0.769
H 0.694 1.570 0.953
H 2.936 -0.901 2.865
C -0.342 -0.228 0.332
H -3.243 1.541 -0.520
H 2.301 -0.003 -1.074
H -2.351 -0.738 -0.159
O 0.329 -1.213 -2.829

Structure: C[C@@H](CC(=O)O)[C@@H]1CSCN[C@H](Cl)C1